Reaction enthalpies from bond strengths, computed (isolated molecules, 298.15 K, bond dissociation enthalpies in kJ/mol, machine-learned potential, ±1.8 kJ/mol)

C1CCOC1 + O → OC1CCOC1 + [H][H]: ΔH 75.4 kJ/mol
  broken: C-H in C1CCOC1 409.2, O-H in O 496.4
  formed: C-O in OC1CCOC1 394.8, H-H in [H][H] 435.4